## Bond lengths and angles of C=C[C@@H](P(C)C)[S@](C)=O (computed, gas phase, atoms numbered as in the SMILES, hydrogens last)

| bond | length (Å) |
| --- | --- |
| C1=C2 | 1.335 |
| C2-C3 | 1.485 |
| C3-P4 | 1.879 |
| P4-C5 | 1.833 |
| P4-C6 | 1.835 |
| C3-S7 | 1.824 |
| S7-C8 | 1.797 |
| S7=O9 | 1.486 |

| angle | value (degrees) |
| --- | --- |
| C1-C2-C3 | 124.2 |
| C2-C3-P4 | 115.5 |
| C2-C3-S7 | 112.0 |
| P4-C3-S7 | 105.7 |
| C3-P4-C5 | 101.6 |
| C3-P4-C6 | 98.1 |
| C5-P4-C6 | 99.6 |
| C3-S7-C8 | 97.9 |
| C3-S7-O9 | 106.3 |
| C8-S7-O9 | 106.4 |